**Computed geometry (isolated molecules, Å, at the energy minimum)**

CC(=O)c1nnnc(CN(C)C)c1CSc1nnc[nH]1, C11H15N7OS:

35
C11H15N7OS
C 2.0846 1.2501 -3.5422
C 0.6344 1.1882 -3.2006
O -0.2098 1.9654 -3.5900
C 0.1834 0.0471 -2.3150
N 0.5656 -1.1658 -2.7166
N 0.1409 -2.2409 -2.0734
N -0.6735 -2.1349 -1.0462
C -1.0576 -0.9301 -0.5951
C -1.9746 -0.9626 0.5989
N -1.2454 -0.7256 1.8503
C -2.1797 -0.3601 2.9106
C -0.5075 -1.9300 2.2341
C -0.6278 0.2444 -1.2001
C -0.9728 1.6062 -0.6779
S 0.4849 2.6602 -0.3766
C 1.5820 1.5181 0.3478
N 2.8575 1.4712 0.0438
N 3.4291 0.5063 0.8497
C 2.4687 0.0025 1.5788
N 1.2816 0.6166 1.3230
H 2.3972 0.2990 -3.9710
H 2.6536 1.3969 -2.6202
H 2.2643 2.0683 -4.2319
H -2.4772 -1.9363 0.6119
H -2.7379 -0.1922 0.4985
H -1.6288 -0.1959 3.8346
H -2.9262 -1.1448 3.0858
H -2.6952 0.5613 2.6457
H 0.1718 -2.2236 1.4366
H -1.1847 -2.7692 2.4318
H 0.0672 -1.7258 3.1367
H -1.5558 1.5343 0.2352
H -1.5413 2.1640 -1.4218
H 2.5839 -0.7964 2.2897
H 0.3449 0.3343 1.6354

Rotational constants (GHz): 0.425, 0.306, 0.254

CC(=O)c1nnnc(NS(=O)(=O)c2ccccc2)c1OC(F)(F)F, C12H9F3N4O4S:

33
C12H9F3N4O4S
C 1.6265 -4.9060 -0.7651
C 0.4309 -4.0196 -0.9453
O -0.6712 -4.4377 -1.2157
C 0.6612 -2.5325 -0.7817
N 1.8983 -2.1808 -0.3762
N 2.2183 -0.9202 -0.2293
N 1.3695 0.0499 -0.5147
C 0.1362 -0.2396 -0.9356
N -0.7024 0.7908 -1.2433
S -0.3088 2.4167 -1.3503
O 0.8869 2.5429 -2.1016
O -1.5425 2.9823 -1.7826
C -0.0020 2.8997 0.3053
C -1.0817 3.2738 1.1012
C -0.8420 3.6644 2.4113
C 0.4593 3.6789 2.9060
C 1.5276 3.3085 2.0958
C 1.3044 2.9150 0.7820
C -0.2862 -1.5692 -1.0439
O -1.5524 -1.8368 -1.5127
C -2.5370 -2.0395 -0.5907
F -3.5083 -2.6937 -1.1755
F -3.0181 -0.8640 -0.1615
F -2.1195 -2.6989 0.4748
H 2.4346 -4.5945 -1.4242
H 1.3296 -5.9285 -0.9722
H 2.0058 -4.8144 0.2514
H -1.6606 0.5864 -1.4811
H -2.0801 3.2737 0.6891
H -1.6669 3.9631 3.0415
H 0.6411 3.9855 3.9264
H 2.5353 3.3268 2.4842
H 2.1140 2.6175 0.1340

Rotational constants (GHz): 0.368, 0.151, 0.134

CC(=O)c1nnncc1C[C@](C)(Br)OC(C)C, C11H16BrN3O2:

33
C11H16BrN3O2
C -1.1872 2.1782 -1.9071
C -1.6574 1.4726 -0.6716
O -2.5256 0.6275 -0.6808
C -1.0276 1.8985 0.6328
N -0.6988 3.1945 0.6832
N -0.1981 3.7219 1.7852
N -0.0011 2.9826 2.8607
C -0.2928 1.6805 2.8248
C -0.8224 1.0466 1.7132
C -1.0840 -0.4273 1.7011
C 0.0361 -1.2264 1.0377
C -0.3248 -2.6938 0.9375
Br 1.6501 -1.1288 2.2688
O 0.3347 -0.6142 -0.1503
C 1.3572 -1.1969 -0.9878
C 0.6987 -1.8091 -2.2059
C 2.3226 -0.0866 -1.3395
H -0.1014 2.1254 -1.9767
H -1.6538 1.7259 -2.7763
H -1.4441 3.2340 -1.8382
H -0.0861 1.1345 3.7357
H -1.2058 -0.7906 2.7197
H -1.9936 -0.6331 1.1397
H 0.4932 -3.2843 0.5343
H -1.1946 -2.7872 0.2856
H -0.5714 -3.0805 1.9231
H 1.8834 -1.9573 -0.4096
H 1.4565 -2.2135 -2.8762
H 0.1319 -1.0487 -2.7424
H 0.0187 -2.6119 -1.9286
H 1.8094 0.6963 -1.8972
H 2.7478 0.3461 -0.4365
H 3.1303 -0.4749 -1.9587

Rotational constants (GHz): 0.461, 0.345, 0.255

CC(=O)c1nnsc1[P@](C)C/C(O)=C(\F)[Si](C)(C)C, C11H18FN2O2PSSi:

37
C11H18FN2O2PSSi
C 3.3403 -1.1826 3.2777
C 2.7832 -0.8334 1.9343
O 2.8812 -1.5735 0.9654
C 2.0879 0.4588 1.7876
N 1.5816 1.0807 2.8922
N 0.9750 2.1835 2.6370
S 1.0112 2.5181 0.9882
C 1.8780 1.1230 0.5873
P 2.5796 0.7921 -1.0624
C 1.7832 2.1637 -1.9858
C 1.5558 -0.6291 -1.7057
C 0.2162 -0.7783 -1.0757
O 0.1629 -1.5064 0.0786
C -0.9251 -0.2383 -1.5260
F -0.8355 0.4458 -2.7205
Si -2.6031 -0.2956 -0.6837
C -3.1748 -2.0637 -0.5440
C -3.7613 0.7022 -1.7497
C -2.4384 0.4618 1.0132
H 4.0775 -0.4364 3.5731
H 3.7925 -2.1678 3.2374
H 2.5451 -1.1477 4.0210
H 2.1910 3.1181 -1.6545
H 2.0338 2.0393 -3.0388
H 0.6983 2.1647 -1.8872
H 2.1384 -1.5392 -1.5713
H 1.4553 -0.4349 -2.7734
H 1.0692 -1.7194 0.3389
H -2.4463 -2.6534 0.0125
H -4.1323 -2.1229 -0.0237
H -3.2960 -2.5163 -1.5287
H -4.7658 0.7058 -1.3239
H -3.8223 0.2905 -2.7572
H -3.4267 1.7365 -1.8331
H -2.1558 1.5135 0.9485
H -3.3798 0.3998 1.5620
H -1.6738 -0.0592 1.5905

Rotational constants (GHz): 0.412, 0.217, 0.207